## Computed enthalpies of isomers (gas phase, 298.15 K)

### C11H15NS (±0.6 kcal/mol)

isomer,relative enthalpy (kcal/mol)
NC[C@@H]1C=CCC[C@H]1c1cccs1,0.0
CN(C)C/C=C/c1cccc(S)c1,10.1

### C12H15NO4 (±0.7 kcal/mol)

isomer,relative enthalpy (kcal/mol)
CC(=O)O[C@@H](N)C(=O)OCCc1ccccc1,0.0
CC(=O)CCOC(=O)OCc1ccc(N)cc1,5.2
COc1ccc(COC(=O)CNC(C)=O)cc1,8.9
O=[N+]([O-])c1ccc(C[C@@H](O)[C@H](O)C2CC2)cc1,94.9

### C10H17BO2 (±0.2 kcal/mol)

isomer,relative enthalpy (kcal/mol)
CC(C)(C)/C=C/C=C/C=C/B(O)O,0.0
CC(C)(C)/C=C/C=C/C=C\B(O)O,1.3
CC(C)(C)/C=C/C=C\C=C\B(O)O,1.4
CC(C)(C)/C=C/C=C\C=C/B(O)O,3.3

### C12H22N2OS2 (±0.7 kcal/mol)

isomer,relative enthalpy (kcal/mol)
CS[C@@H]1CN[C@@](/C=C/C(C)(C)C)(NC(C)=O)S1,0.0
CSC[C@@H]1C[C@@H]1NC(=O)[C@H]1CCNCSCC1,23.4

### C8H8O4 (±0.5 kcal/mol)

isomer,relative enthalpy (kcal/mol)
COc1ccc(C(=O)O)cc1O,0.0
O=C(O)COc1cccc(O)c1,6.4
O=C(O)CC(=O)Cc1ccco1,10.6
COC(=O)c1cocc1C(C)=O,20.3
COC(=O)CC(=O)c1ccco1,21.1
C=C/C=C(/C=O)C(=O)OC(C)=O,25.4
C=Cc1oc(C(=O)OC)cc1O,33.2
O=CCC(=O)[C@@H](O)c1ccco1,35.9
CC#CC(=O)CC(=O)OC(C)=O,37.6
C#C[C@@H]1COC(=O)[C@H]1OC(C)=O,39.3
C#C[C@@H]1C[C@@H](C(=O)OC)C(=O)O1,41.5
C#C/C=C/C(=O)OCOC(C)=O,47.3

### C12H18N2O2S3Si (±0.3 kcal/mol)

isomer,relative enthalpy (kcal/mol)
C#C[C@@H]1S[C@@H](C)Cc2sc([Si](C)(C)CS(N)(=O)=O)nc21,0.0
C#C[C@@H]1S[C@H](C)Cc2sc([Si](C)(C)CS(N)(=O)=O)nc21,1.1

### C14H14N2O (±0.7 kcal/mol)

isomer,relative enthalpy (kcal/mol)
CC(=O)N[C@@H]1CNc2cc3ccccc3cc21,0.0
Nc1cccc(C(=O)NCc2ccccc2)c1,5.0
c1cncc(N[C@@H]2CCc3ccccc3O2)c1,23.5
C(=C\[C@@H]1OCCc2[nH]ccc21)/c1ccncc1,46.1

### C9H15NO4 (±0.6 kcal/mol)

isomer,relative enthalpy (kcal/mol)
CC(=O)N[C@@H]1CCC[C@@H](OC(C)=O)O1,0.0
CC(=O)CCN(C)C(=O)CCC(=O)O,0.7
COC(=O)[C@@H]1CCC[C@@H](NC(C)=O)O1,9.7
CO/C(CCC(C)=O)=N/CCC(=O)O,17.9
C=C[C@@H](NC(C)=O)OC(=O)CCCO,21.2
O=C(O)[C@@H]1CC[C@H]2OCNCC[C@@H]2O1,24.0
COC(=O)C1CCN(OC(C)=O)CC1,41.8
CO[C@@H]1C[C@@H]([N+](=O)[O-])CCC[C@H]1C=O,97.1